Calculated forces (±0.009 eV/Å), one bond to hydrogen stretched or pressed. Atoms in the order of the SMILES, hydrogens last

molecule                                              bond     relaxed length (Å)  length (Å)  force on H, away from its neighbour (eV/Å)  energy above the relaxed shape (eV)
CC(=O)NC[C@@H](C=O)c1ccc(C)cc1                        C13–H27  1.09                1.00        3.69                                        0.15
C[Si](C)(C)[C@@H]1[C@@H]2[C@@H](c3ccc(F)cc3)[C@@H]21  C7–H27   1.09                1.32        -3.77                                       0.51